Computed effects of one substituent (gas phase, 298.15 K, from a machine-learned potential, ±2 kJ/mol)

**Bond dissociation enthalpy**

substituent: molecule | product | bond dissociation enthalpy (kJ/mol)
fluoro: CC(=O)NC(O)C(=O)OCF | CC(=O)NC(O)[C]=O + [O]CF | 399
chloro: CC(=O)NC(O)C(=O)OCCl | CC(=O)NC(O)[C]=O + [O]CCl | 403
acetoxy: CC(=O)NC(O)C(=O)OCOC(C)=O | CC(=O)NC(O)[C]=O + CC(=O)OC[O] | 405
bromo: CC(=O)NC(O)C(=O)OCBr | CC(=O)NC(O)[C]=O + [O]CBr | 409
methoxy: COCOC(=O)C(O)NC(C)=O | COC[O] + CC(=O)NC(O)[C]=O | 413
acetyl: CC(=O)COC(=O)C(O)NC(C)=O | CC(=O)C[O] + CC(=O)NC(O)[C]=O | 417
nitro: CC(=O)NC(O)C(=O)OC[N+](=O)[O-] | CC(=O)NC(O)[C]=O + [O]C[N+](=O)[O-] | 418
hydroxy: CC(=O)NC(O)C(=O)OCO | CC(=O)NC(O)[C]=O + [O]CO | 419
mercapto: CC(=O)NC(O)C(=O)OCS | CC(=O)NC(O)[C]=O + [O]CS | 419
tert-butyl: CC(=O)NC(O)C(=O)OCC(C)(C)C | CC(=O)NC(O)[C]=O + CC(C)(C)C[O] | 422
trifluoromethyl: CC(=O)NC(O)C(=O)OCC(F)(F)F | CC(=O)NC(O)[C]=O + [O]CC(F)(F)F | 422
formyl: CC(=O)NC(O)C(=O)OCC=O | CC(=O)NC(O)[C]=O + [O]CC=O | 423
cyano: CC(=O)NC(O)C(=O)OCC#N | CC(=O)NC(O)[C]=O + N#CC[O] | 424
ethynyl: C#CCOC(=O)C(O)NC(C)=O | C#CC[O] + CC(=O)NC(O)[C]=O | 425
amino: CC(=O)NC(O)C(=O)OCN | CC(=O)NC(O)[C]=O + NC[O] | 426
phenyl: CC(=O)NC(O)C(=O)OCc1ccccc1 | CC(=O)NC(O)[C]=O + [O]Cc1ccccc1 | 426
cyclopropyl: CC(=O)NC(O)C(=O)OCC1CC1 | CC(=O)NC(O)[C]=O + [O]CC1CC1 | 427
isopropyl: CC(=O)NC(O)C(=O)OCC(C)C | CC(=O)NC(O)[C]=O + CC(C)C[O] | 427
H: COC(=O)C(O)NC(C)=O | C[O] + CC(=O)NC(O)[C]=O | 428
carbamoyl: CC(=O)NC(O)C(=O)OCC(N)=O | CC(=O)NC(O)[C]=O + NC(=O)C[O] | 428
dimethylamino: CC(=O)NC(O)C(=O)OCN(C)C | CC(=O)NC(O)[C]=O + CN(C)C[O] | 428
aminomethyl: CC(=O)NC(O)C(=O)OCCN | CC(=O)NC(O)[C]=O + NCC[O] | 428
ethyl: CCCOC(=O)C(O)NC(C)=O | CCC[O] + CC(=O)NC(O)[C]=O | 428
methyl: CCOC(=O)C(O)NC(C)=O | CC[O] + CC(=O)NC(O)[C]=O | 429
vinyl: C=CCOC(=O)C(O)NC(C)=O | C=CC[O] + CC(=O)NC(O)[C]=O | 429
benzyl: CC(=O)NC(O)C(=O)OCCc1ccccc1 | CC(=O)NC(O)[C]=O + [O]CCc1ccccc1 | 429
carboxy: CC(=O)NC(O)C(=O)OCC(=O)O | CC(=O)NC(O)[C]=O + [O]CC(=O)O | 429
acetamido: CC(=O)NCOC(=O)C(O)NC(C)=O | CC(=O)NC[O] + CC(=O)NC(O)[C]=O | 429
methoxycarbonyl: COC(=O)COC(=O)C(O)NC(C)=O | COC(=O)C[O] + CC(=O)NC(O)[C]=O | 430
hydroxymethyl: CC(=O)NC(O)C(=O)OCCO | CC(=O)NC(O)[C]=O + [O]CCO | 433
methylsulfonyl: CC(=O)NC(O)C(=O)OCS(C)(=O)=O | CC(=O)NC(O)[C]=O + CS(=O)(=O)C[O] | 434

**Deprotonation enthalpy**

substituent: molecule | product | deprotonation enthalpy (kJ/mol)
carboxymethyl: O=C(O)CN(O)C(=O)O | O=C(O)CN(O)C(=O)[O-] | 1315
phenoxy: O=C(O)N(O)Oc1ccccc1 | O=C([O-])N(O)Oc1ccccc1 | 1334
dihydroxyboryl: O=C(O)N(O)B(O)O | O=C([O-])N(O)B(O)O | 1336
2-thienyl: O=C(O)N(O)c1cccs1 | O=C([O-])N(O)c1cccs1 | 1341
4-methoxyphenyl: COc1ccc(N(O)C(=O)O)cc1 | COc1ccc(N(O)C(=O)[O-])cc1 | 1356
4-aminophenyl: Nc1ccc(N(O)C(=O)O)cc1 | Nc1ccc(N(O)C(=O)[O-])cc1 | 1362
H: O=C(O)NO | O=C([O-])NO | 1388
isopropyl: CC(C)N(O)C(=O)O | CC(C)N(O)C(=O)[O-] | 1389